Computed positions (Å), relaxed molecules. Atoms in no particular order

atom x y z
H1 -4.420 -0.901 -1.407
C2 1.332 -0.642 0.553
C3 2.771 -1.134 0.361
H4 0.121 0.071 2.209
C5 0.166 2.327 -1.776
C6 0.391 -1.798 0.211
H7 -0.217 2.109 -2.774
C8 -3.391 0.140 0.236
C9 1.146 -0.245 2.022
H10 1.812 0.576 2.290
H11 2.944 -1.432 -0.674
H12 2.086 1.116 -0.512
H13 -4.157 0.128 0.996
H14 1.197 2.664 -1.866
H15 3.489 -0.351 0.613
C16 0.067 1.111 -0.894
S17 -2.150 -0.202 -1.966
C18 -1.305 0.600 -0.696
H19 -0.648 -1.571 0.442
H20 2.968 -1.993 1.001
H21 1.370 -1.092 2.673
H22 -0.440 3.142 -1.375
H23 -1.773 1.207 1.315
C24 1.158 0.579 -0.326
H25 0.456 -2.053 -0.847
C26 -3.554 -0.401 -1.006
C27 -2.103 0.719 0.409
H28 0.680 -2.676 0.792

Bonds of each atom but hydrogen, with their lengths:
C2: C3 1.533, C6 1.529, C9 1.533, C24 1.515
C3: C2 1.533, H11 1.091, H15 1.092, H20 1.089
C5: H7 1.091, H14 1.088, C16 1.505, H22 1.092
C6: C2 1.529, H19 1.088, H25 1.090, H28 1.092
C8: H13 1.079, C26 1.364, C27 1.423
C9: C2 1.533, H4 1.089, H10 1.091, H21 1.092
C16: C5 1.505, C18 1.477, C24 1.340
S17: C18 1.723, C26 1.712
C18: C16 1.477, S17 1.723, C27 1.368
C24: C2 1.515, H12 1.088, C16 1.340
C26: H1 1.077, C8 1.364, S17 1.712
C27: C8 1.423, C18 1.368, H23 1.081

Double bond: C16=C24
Aromatic bonds: C8:C26, C8:C27, S17:C18, S17:C26, C18:C27

C16=C24 Z: C18 and C2 on the same side

SMILES: C/C(=C/C(C)(C)C)c1cccs1

Atoms in the order of the SMILES: C5, C16, C24, C2, C9, C3, C6, C18, C27, C8, C26, S17

atom x y z
C1 2.357 0.262 -0.234
H2 -2.749 -2.926 0.250
H3 2.949 1.147 -0.004
H4 -2.510 -2.349 2.540
H5 0.946 -1.586 0.788
H6 -0.478 1.802 0.685
C7 0.306 1.590 -0.041
O8 -0.029 0.718 -2.276
C9 -1.026 -0.841 0.762
O10 -1.237 2.482 -1.592
Si11 -1.780 -2.441 1.255
H12 -1.662 0.017 0.568
H13 2.840 -0.597 0.224
H14 0.982 2.447 -0.041
H15 2.333 0.122 -1.316
C16 0.311 -0.723 0.624
H17 -1.565 2.394 -2.497
N18 1.028 0.413 0.328
H19 -0.698 -3.439 1.399
C20 -0.319 1.510 -1.423

Bonds of each atom but hydrogen, with their lengths:
C1: H3 1.089, H13 1.087, H15 1.091, N18 1.451
C7: H6 1.089, H14 1.092, N18 1.429, C20 1.519
O8: C20 1.200
C9: Si11 1.836, H12 1.085, C16 1.349
O10: H17 0.967, C20 1.348
Si11: H2 1.478, H4 1.481, C9 1.836, H19 1.479
C16: H5 1.084, C9 1.349, N18 1.376
N18: C1 1.451, C7 1.429, C16 1.376
C20: C7 1.519, O8 1.200, O10 1.348

Double bonds: O8=C20, C9=C16

C16=C9 E: N18 and Si11 on opposite sides

SMILES: CN(/C=C/[SiH3])CC(=O)O

Atoms in the order of the SMILES: C1, N18, C16, C9, Si11, C7, C20, O8, O10

atom x y z
H1 2.884 3.625 0.659
C2 -0.905 -3.829 1.454
H3 0.015 2.885 -1.107
C4 1.149 2.410 0.528
O5 -1.434 -3.622 0.159
H6 -1.322 -4.764 1.810
N7 0.256 2.148 -0.469
C8 -0.811 0.279 -1.762
H9 1.191 -0.226 -1.024
C10 1.825 3.758 0.457
H11 1.696 4.249 -0.505
C12 -1.033 -2.490 -0.464
C13 -0.531 0.959 -0.455
O14 1.383 1.611 1.415
H15 0.185 -3.898 1.421
H16 -0.386 0.720 -2.653
H17 -1.788 -0.160 -1.888
H18 -1.482 -2.418 -1.445
C19 -0.205 -1.551 0.001
H20 0.250 -1.633 0.979
H21 -1.302 0.912 0.303
H22 -1.190 -3.016 2.124
C23 0.144 -0.343 -0.779
H24 1.412 4.394 1.238

Bonds of each atom but hydrogen, with their lengths:
C2: O5 1.414, H6 1.084, H15 1.093, H22 1.091
C4: N7 1.364, C10 1.510, O14 1.217
O5: C2 1.414, C12 1.353
N7: H3 1.004, C4 1.364, C13 1.426
C8: C13 1.500, H16 1.081, H17 1.078, C23 1.505
C10: H1 1.086, C4 1.510, H11 1.088, H24 1.089
C12: O5 1.353, H18 1.081, C19 1.335
C13: N7 1.426, C8 1.500, H21 1.082, C23 1.502
O14: C4 1.217
C19: C12 1.335, H20 1.082, C23 1.480
C23: C8 1.505, H9 1.082, C13 1.502, C19 1.480

Double bonds: C4=O14, C12=C19

C12=C19 E: O5 and C23 on opposite sides

SMILES: CO/C=C/[C@H]1C[C@@H]1NC(C)=O

Atoms in the order of the SMILES: C2, O5, C12, C19, C23, C8, C13, N7, C4, C10, O14